Geometry, computed (gas phase, Å, at the energy minimum)

24
C9H11F3O
O -2.252 -1.694 0.848
C -2.231 -0.637 1.815
H 1.861 -2.041 -0.769
C 0.275 1.852 1.165
C -0.311 -0.367 0.089
H -0.490 1.614 -0.758
C -1.771 -0.408 0.451
H -3.205 -0.278 2.122
H -0.565 -0.683 -2.020
H 2.124 1.991 -0.753
H -1.495 -0.752 2.600
H 0.254 -0.829 0.904
C 1.410 -1.331 -1.469
C 2.112 -0.012 -1.360
F 0.796 3.071 0.966
H 1.565 -1.747 -2.465
H -0.546 -2.160 -1.062
H -2.438 0.115 -0.230
F 1.027 1.250 2.094
C 0.214 1.059 -0.126
C 1.575 1.060 -0.777
F -0.939 2.039 1.700
C -0.076 -1.185 -1.180
H 3.105 0.071 -1.784
SMILES: FC(F)(F)[C@H]1C=CCC[C@@H]1[C@@H]1CO1

27
C9H15NO2
C -2.706 1.397 -1.183
H 0.561 -1.709 -3.009
H -0.921 -0.702 -1.458
H -0.065 -0.180 2.633
H -3.131 0.395 -1.117
N -0.050 0.553 0.017
C 1.939 -1.516 4.055
H -3.401 2.014 -1.757
H 1.444 -0.772 4.668
H 2.052 -0.793 -3.602
C -0.409 0.268 -1.369
H 2.385 -1.984 1.967
C 1.628 -1.571 2.626
C 0.827 0.223 -2.219
H 1.467 -0.874 0.061
H -0.867 2.323 -1.811
H -1.536 1.157 -2.945
O 1.083 -2.539 3.545
C 0.730 -0.379 0.684
C 0.678 -0.647 1.996
H -2.392 2.793 0.141
H -0.840 0.887 0.553
C -1.358 1.348 -1.885
C 1.167 -0.813 -2.984
H 2.903 -1.857 4.412
O -2.635 1.865 0.162
H 1.449 1.111 -2.185
SMILES: C=C[C@H](CCO)N/C=C/[C@H]1CO1